Calculated geometry (isolated molecules, Å, at the energy minimum)

NC(=O)[C@H]1CSCc2cn[nH]c21, C7H9N3OS:

21
NC(=O)[C@H]1CSCc2cn[nH]c21
N 1.7420 0.3734 -1.9342
H 1.0202 -0.2827 -2.1893
N 0.8950 0.0662 1.9382
C 0.0963 0.1252 0.8504
N 0.6492 -1.0048 2.7122
C 1.5971 1.1082 -0.8072
C -1.7661 -1.3299 -0.1023
C -0.3435 -1.6369 2.0962
H -0.8068 1.6506 -2.0691
H -1.8110 -2.4062 -0.2617
H 2.6834 0.2017 -2.2414
H 1.6663 0.6755 2.1490
S -1.3808 -0.6077 -1.7216
H 0.1537 2.1633 0.2656
C -0.9935 1.0715 -1.1662
C 0.1937 1.1784 -0.2040
O 2.5170 1.6862 -0.2565
H -2.7610 -0.9946 0.1937
H -0.7411 -2.5438 2.5198
C -0.7304 -0.9747 0.9100
H -1.8799 1.4810 -0.6816

Rotational constants (GHz): 1.019, 0.941, 0.559

NC(=O)[C@H]1Cc2c(cc(NC3CCOCC3)c3c2CCCCS3)N1, C18H25N3O2S:

49
NC(=O)[C@H]1Cc2c(cc(NC3CCOCC3)c3c2CCCCS3)N1
H 4.1931 1.4023 1.6840
C -1.1291 0.4181 -1.1333
C 0.9975 3.3868 -0.6467
H 2.4837 1.1814 1.9965
N -1.6603 5.2950 0.0689
H -2.0914 4.4211 0.3097
H -3.7172 -2.1117 0.6492
C -2.3663 -3.7986 -1.1018
H 1.9094 3.7190 -1.1361
H -2.3557 -2.7728 2.5905
H 1.0277 3.7411 0.3882
H 2.7609 -2.6149 1.8739
S 2.0855 -1.8774 -0.2465
C -2.1666 -2.3084 -0.8356
C 2.4817 -1.6259 1.5085
C 1.0628 -0.4719 -0.5646
H 1.5648 -1.3250 2.0167
H -2.1706 0.2801 -1.3864
H -2.7692 -1.7461 -1.5504
H 3.8701 -0.6931 2.8236
H -1.9901 -5.6979 -0.1434
H 4.4940 -0.9777 1.2078
C -0.2925 -0.6864 -0.9101
C 0.7510 1.9012 -0.7098
H 3.2840 2.0909 -0.3263
H -1.9043 6.1471 0.5379
H -0.1093 -2.6571 -0.7121
O -2.2697 -4.2946 1.2737
H 3.6769 0.4174 -0.6917
H -0.6590 -4.5505 0.0140
H -3.4362 -4.0072 -1.1404
C 3.3215 0.8098 1.4000
C -0.6327 5.3053 -0.8095
C -2.6330 -1.9937 0.5917
H -1.9867 2.8992 -1.8801
H -0.0217 4.0887 -2.4254
H -2.3907 -0.9617 0.8505
C -0.5874 1.6843 -1.0264
C -1.7534 -4.6463 0.0033
C 3.0297 1.0585 -0.0886
H -1.9305 -4.0649 -2.0658
C 3.6140 -0.6424 1.7618
H -0.8931 -2.7901 1.5928
N -1.2717 2.9075 -1.1674
C -1.9816 -2.9413 1.5831
O -0.0156 6.3053 -1.1256
C -0.2496 3.9476 -1.3664
C 1.5946 0.8263 -0.4722
N -0.7678 -1.9762 -1.0634

Rotational constants (GHz): 0.321, 0.138, 0.107

NC(=O)[C@H]1N[C@H]1[C@H](O)c1cncc(N)n1, C8H11N5O2:

26
NC(=O)[C@H]1N[C@H]1[C@H](O)c1cncc(N)n1
N 2.9653 1.6926 -1.2188
H -0.2443 0.0428 2.5013
C 2.3457 -0.6161 -0.9854
C -2.9756 -0.3291 0.8490
N -1.7215 -0.1406 1.2483
H -4.3231 -0.4641 -0.8409
C 2.3099 0.6566 -1.7811
C 0.6209 0.2599 0.8119
N 2.9706 -0.5445 0.3389
O 0.6676 0.1993 2.2165
O 1.7168 0.7124 -2.8445
N -3.9206 -0.5923 1.8136
H 3.4746 -1.3952 0.5525
C -0.7967 0.0584 0.3053
H 1.2008 -1.8117 0.4469
H -0.3765 0.2397 -1.8112
C -1.1223 0.0748 -1.0447
H 2.4924 -1.4917 -1.6027
H -3.6550 -0.3178 2.7437
H 2.9819 2.5747 -1.6949
C 1.5337 -0.7992 0.2480
C -3.3012 -0.3109 -0.5163
N -2.3862 -0.1087 -1.4494
H -4.8734 -0.3825 1.5750
H 0.9756 1.2409 0.4835
H 3.4405 1.5524 -0.3445

Rotational constants (GHz): 1.171, 0.379, 0.312

NC(=O)[C@H]1N[C@H]1[C@@H](O)c1cncc(N)n1, C8H11N5O2:

26
NC(=O)[C@H]1N[C@H]1[C@@H](O)c1cncc(N)n1
C -1.5322 0.0536 -2.0833
O -2.0949 0.7014 0.4804
H 2.2076 1.3369 1.2904
O -1.6005 1.0107 3.4387
H 2.4836 -2.1038 -2.1579
N 0.5730 -0.8169 -1.3798
C -0.7927 0.1759 0.3378
H -2.4648 0.5366 -1.8414
C -0.4464 0.6919 3.1928
H -2.2180 0.9298 1.4113
H -0.3483 -0.9990 4.3088
H 0.5529 2.5114 2.5222
H -0.6518 -0.7240 0.9472
H 2.0173 -2.3202 -3.7652
H 0.3406 2.0470 0.1074
N 1.4162 0.7427 1.5026
C 0.7855 -1.1530 -2.6446
C -0.1722 -0.8882 -3.6406
C -0.5887 -0.2092 -1.1036
N 0.1826 -0.3670 3.7377
N 2.0016 -1.7254 -2.9558
N -1.3184 -0.2951 -3.3626
H 0.0110 -1.1687 -4.6709
C 0.2251 1.2043 0.7780
H 1.0532 -0.6587 3.3285
C 0.3787 1.4872 2.2219

Rotational constants (GHz): 1.316, 0.340, 0.293

NC(=O)[C@H]1N[C@@H]1[C@H](O)c1cncc(N)n1, C8H11N5O2:

26
NC(=O)[C@H]1N[C@@H]1[C@H](O)c1cncc(N)n1
N -0.4555 2.7722 -0.6077
H 0.8021 3.9654 0.8333
C -0.2422 0.4156 -1.6086
H 2.2234 -0.8787 -1.7461
C 1.4722 -1.4097 -1.1778
N -1.3682 -3.4375 0.8691
H 0.1950 0.5549 -2.6000
N -0.7560 -1.5800 -0.3652
N 1.8378 -2.5643 -0.6040
C 0.2390 2.2538 1.7752
C 0.9150 -3.2124 0.0822
H -1.3273 2.6644 -1.1181
H -1.0499 -4.0881 1.5648
O -1.6406 0.4893 -1.7325
H 1.2004 -4.1471 0.5486
N 0.9617 3.3911 1.6429
C 0.1842 -0.9218 -1.0499
H -1.9885 -0.2287 -1.1839
O 0.1961 1.5796 2.7880
C -0.4854 1.8393 0.5339
H -2.1728 -2.8990 1.1402
H -1.3896 1.2760 0.7158
C -0.4009 -2.7258 0.2057
H 1.4211 3.7599 2.4540
C 0.2752 1.5145 -0.6932
H 1.3537 1.6173 -0.6666

Rotational constants (GHz): 0.935, 0.388, 0.351

NC(=O)[C@H]1N[C@@H]1[C@@H](O)c1cncc(N)n1, C8H11N5O2:

26
NC(=O)[C@H]1N[C@@H]1[C@@H](O)c1cncc(N)n1
H -1.6624 -0.0834 -4.3786
N -1.3492 -1.3155 -2.7574
C 2.1896 -0.9773 3.0322
H -1.4810 3.0680 -2.5440
H -1.5452 -0.9826 1.2771
C -1.1737 -1.3570 -1.4313
C -1.5148 -0.1248 -3.3068
H 0.8687 -1.5019 0.6763
H 1.0580 1.3873 1.0111
C 1.1596 -0.1171 2.3687
H -1.0480 -2.3309 -0.9785
H -1.5637 2.3736 -4.0866
O 2.0028 -1.4559 4.1349
N -1.3319 1.0047 -1.2221
H -1.4279 1.6196 0.6438
N 3.2928 -1.2038 2.2779
H 0.5395 0.4541 3.0439
C 0.5352 -0.5641 1.1046
O -1.2352 1.0341 1.3903
N -1.7528 2.2798 -3.1052
N 1.5383 0.4950 1.0793
H 3.4396 -0.6293 1.4662
H 4.0501 -1.7156 2.6898
C -0.9158 -0.2116 0.8243
C -1.5139 1.0535 -2.5391
C -1.1586 -0.1990 -0.6710

Rotational constants (GHz): 1.463, 0.282, 0.268